Bond dissociation enthalpies, calculated (gas phase, 298.15 K, from a machine-learned potential, ±2 kJ/mol)

CC(=O)ONC(=O)NC1CC1:

| bond | radicals formed | bond dissociation enthalpy (kJ/mol) |
| --- | --- | --- |
| N-O | CC([O])=O + [NH]C(=O)NC1CC1 | 241.0 |
| C-O | C[C]=O + [O]NC(=O)NC1CC1 | 274.2 |
| C-N | CC(=O)O[NH] + O=[C]NC1CC1 | 331.6 |
| C-N | CC(=O)ON[C]=O + [NH]C1CC1 | 378.4 |
| N-H | CC(=O)O[N]C(=O)NC1CC1 + [H] | 388.1 |
| C-C | [CH3] + O=[C]ONC(=O)NC1CC1 | 399.4 |
| N-H | CC(=O)ONC(=O)[N]C1CC1 + [H] | 408.8 |
| C-H | [CH2]C(=O)ONC(=O)NC1CC1 + [H] | 413.8 |
| C-H | CC(=O)ONC(=O)N[C]1CC1 + [H] | 425.6 |
| C-N | CC(=O)ONC([NH])=O + [CH]1CC1 | 431.3 |
| C-H | CC(=O)ONC(=O)NC1[CH]C1 + [H] | 458.6 |

CC1CCCC1C:

| bond | radicals formed | bond dissociation enthalpy (kJ/mol) |
| --- | --- | --- |
| C-C | [CH3] + CC1[CH]CCC1 | 363.1 |
| C-H | C[C]1CCCC1C + [H] | 398.4 |
| C-H | CC1C[CH]CC1C + [H] | 402.7 |
| C-H | CC1[CH]CCC1C + [H] | 404.1 |
| C-H | [CH2]C1CCCC1C + [H] | 423.3 |

CC(C)(C)c1nc(C2CC2)c[nH]1:

| bond | radicals formed | bond dissociation enthalpy (kJ/mol) |
| --- | --- | --- |
| C-C | [CH3] + C[C](C)c1nc(C2CC2)c[nH]1 | 313.1 |
| N-H | CC(C)(C)C1=NC(C2CC2)=C[N]1 + [H] | 369.2 |
| C-H | CC(C)(C)c1nc([C]2CC2)c[nH]1 + [H] | 420.3 |
| C-H | [CH2]C(C)(C)c1nc(C2CC2)c[nH]1 + [H] | 424.5 |
| C-C | C[C](C)C + [c]1nc(C2CC2)c[nH]1 | 443.3 |
| C-H | CC(C)(C)c1nc(C2[CH]C2)c[nH]1 + [H] | 461.0 |
| C-C | CC(C)(C)c1n[c]c[nH]1 + [CH]1CC1 | 498.8 |
| C-H | CC(C)(C)c1nc(C2CC2)[c][nH]1 + [H] | 502.6 |